**Calculated conformers of COc1cccc(Cl)c1CN[C@H]1C[C@H](/C=N\O)N[C@H]2CCN[C@@H]12 (gas phase, atoms numbered as in the SMILES, hydrogens last, from a machine-learned potential, ±0.1 kcal/mol)**

conformer	shape	relative energy (kcal/mol)
1	C1-O2-C3-C4 3°; C7-C9-C10-N11 -76°; C9-C10-N11-C12 -57°; C10-N11-C12-C13 98°; C13-C14-C15-N16 76°; N11 on C12 equatorial; C15 on C14 axial; C20 on C19 equatorial; N22 on C23 axial	0.00
2	C1-O2-C3-C4 2°; C7-C9-C10-N11 -86°; C9-C10-N11-C12 -174°; C10-N11-C12-C13 171°; C13-C14-C15-N16 174°; N11 on C12 equatorial; C15 on C14 axial; C20 on C19 equatorial; N22 on C23 axial; hydrogen bond N18-H···O17 2.30 Å	0.16
3	C1-O2-C3-C4 1°; C7-C9-C10-N11 108°; C9-C10-N11-C12 -62°; C10-N11-C12-C13 155°; C13-C14-C15-N16 80°; N11 on C12 equatorial; C15 on C14 axial; C20 on C19 equatorial; N22 on C23 axial	0.80
4	C1-O2-C3-C4 5°; C7-C9-C10-N11 -109°; C9-C10-N11-C12 63°; C10-N11-C12-C13 79°; C13-C14-C15-N16 -69°; N11 on C12 axial; C15 on C14 equatorial; C20 on C19 axial; N22 on C23 equatorial; hydrogen bond N11-H···N22 2.16 Å; hydrogen bond N18-H···O17 2.15 Å	1.13
5	C1-O2-C3-C4 3°; C7-C9-C10-N11 -79°; C9-C10-N11-C12 -74°; C10-N11-C12-C13 165°; C13-C14-C15-N16 73°; N11 on C12 equatorial; C15 on C14 axial; C20 on C19 equatorial; N22 on C23 axial	2.18